Interaction energies (calculated, isolated molecules, molecules kept rigid in the shapes that they have in contact, zero with the same shapes far apart, from a machine-learned potential, ±0.1 kcal/mol):

Cl[C@@H]1CO1 and CS (methanethiol), Cl···S:

distance (Å)	interaction energy (kcal/mol)
3.70	-2.3
3.90	-3.5
4.10	-3.8
4.30	-3.6
4.50	-3.3
4.80	-2.6
5.10	-2.0
5.60	-1.2
6.10	-0.8
7.10	-0.4
8.10	-0.2
10.10	-0.1

CSC (dimethyl sulfide) and N#Cc1ccccc1 (benzonitrile), S···H:

distance (Å)	interaction energy (kcal/mol)
2.43	-3.1
2.63	-4.7
2.83	-5.0
3.03	-4.8
3.23	-4.3
3.53	-3.5
3.83	-2.7
4.33	-1.7
4.83	-1.1
5.83	-0.5
6.83	-0.2
8.83	-0.1